Calculated enthalpies of isomers (isolated molecules, 298.15 K)

**C6H9F3O2 (±0.02 eV)**

isomer: relative enthalpy (eV)
CC(=O)C[C@@H](CO)C(F)(F)F: 0.000
O=C[C@@H](CCO)CC(F)(F)F: 0.352
CCC[C@@H](C=O)OC(F)(F)F: 0.367
C=CC[C@@H](CO)OC(F)(F)F: 0.813
C=C[C@@H](CO)COC(F)(F)F: 0.893

**C7H13NO3S2 (±0.01 eV)**

CS(=O)(=O)[C@@H]1CSC[C@@H](/C=N\O)C1: 0.000
CS(=O)(=O)[C@@H]1CSC[C@H](/C=N/O)C1: 0.003
CS(=O)(=O)[C@@H]1CSC[C@H](/C=N\O)C1: 0.008
CS(=O)(=O)[C@@H]1CSC[C@@H](/C=N/O)C1: 0.049

**C9H9NO3 (±0.01 eV)**

N#C[C@@](O)(C[C@H]1CO1)c1ccco1: 0.000
N#C[C@@](O)(C[C@@H]1CO1)c1ccco1: 0.024

**C16H25N3O2S (±0.014 eV)**

O=S(=O)(N[C@@]12CCCCCC[C@H]1CCCC2)c1cnccn1: 0.000
O=S(=O)(N[C@@]12CCCCCC[C@@H]1CCCC2)c1cnccn1: 0.241